Bond lengths and angles, calculated (isolated molecules, atoms numbered as in the SMILES, hydrogens last)

C=Cc1n[nH]nc1Cl:

bond: length (Å)
C1=C2: 1.336
C2-C3: 1.453
C3:N4: 1.339
N4:N5: 1.318
N5:N6: 1.322
N6:C7: 1.326
C7-Cl8: 1.701
C7:C3: 1.411

angle: value (degrees)
C1-C2-C3: 126.2
C2-C3-N4: 119.9
C2-C3-C7: 133.4
N4-C3-C7: 106.7
C3-N4-N5: 104.0
N4-N5-N6: 116.9
N5-N6-C7: 102.4
N6-C7-Cl8: 120.5
N6-C7-C3: 110.0
Cl8-C7-C3: 129.4

C=Cc1n[nH]nc1O[C@](C#N)(SC)[C@H](O)Cc1[nH]nnc1O:

bond: length (Å)
C1=C2: 1.335
C2-C3: 1.455
C3:N4: 1.337
N4:N5: 1.316
N5:N6: 1.326
N6:C7: 1.326
C7-O8: 1.350
O8-C9: 1.450
C9-C10: 1.470
C10#N11: 1.157
C9-S12: 1.806
S12-C13: 1.799
C9-C14: 1.554
C14-O15: 1.409
C14-C16: 1.525
C16-C17: 1.487
C17:N18: 1.359
N18:N19: 1.328
N19:N20: 1.313
N20:C21: 1.347
C21-O22: 1.348
C7:C3: 1.406
C21:C17: 1.373

angle: value (degrees)
C1-C2-C3: 124.0
C2-C3-N4: 124.6
C2-C3-C7: 128.4
N4-C3-C7: 107.0
C3-N4-N5: 104.2
N4-N5-N6: 116.4
N5-N6-C7: 102.8
N6-C7-O8: 124.3
N6-C7-C3: 109.7
O8-C7-C3: 126.0
C7-O8-C9: 119.8
O8-C9-C10: 109.1
O8-C9-S12: 106.0
O8-C9-C14: 109.9